Calculated positions (pm), relaxed molecules. Atoms in no particular order

atom x y z
H1 -170.3 -338.6 -98.8
C2 73.7 231.1 -128.0
N3 -178.9 -241.2 -122.1
H4 129.3 195.3 -214.7
H5 -177.4 -225.2 -221.5
H6 198.9 -51.5 126.5
C7 -98.5 -155.0 -47.5
C8 -74.7 -205.0 91.8
H9 6.7 242.2 188.6
H10 267.5 -10.1 -30.2
H11 -169.7 -224.4 141.5
H12 266.8 108.9 100.1
H13 -146.0 203.6 109.0
C14 209.3 28.8 53.4
H15 131.3 311.7 -82.4
H16 -18.3 -133.7 151.1
C17 -53.8 -37.1 -95.2
H18 -79.4 -15.7 -198.9
H19 -20.4 273.3 -163.6
H20 -70.6 86.5 216.5
H21 -18.8 -298.7 89.4
Si22 43.4 92.8 -5.8
C23 -50.2 162.3 140.9

Bonds of each atom but hydrogen, with their lengths:
C2: H4 109.0, H15 109.1, H19 109.1, Si22 187.0
N3: H1 100.5, H5 100.7, C7 139.5
C7: N3 139.5, C8 149.9, C17 134.8
C8: C7 149.9, H11 109.0, H16 108.5, H21 109.1
C14: H6 109.1, H10 109.0, H12 109.1, Si22 187.4
C17: C7 134.8, H18 108.9, Si22 185.2
Si22: C2 187.0, C14 187.4, C17 185.2, C23 187.4
C23: H9 109.1, H13 109.1, H20 109.0, Si22 187.4

Double bond: C7=C17

SMILES: C/C(N)=C\[Si](C)(C)C

Atoms in the order of the SMILES: C8, C7, N3, C17, Si22, C2, C23, C14

---

atom x y z
O1 115.5 -167.8 -319.7
H2 303.0 202.2 -3.7
H3 158.4 273.7 -75.9
H4 170.7 -1.9 56.2
C5 -8.2 -148.2 -250.4
C6 -221.9 -30.7 336.4
C7 119.3 -126.8 -182.8
H8 -250.1 77.9 -16.5
C9 -71.5 -18.6 52.8
H10 -65.4 -62.1 -283.0
H11 133.0 78.5 -235.7
H12 -120.1 -68.1 329.3
C13 194.2 205.3 0.8
H14 -275.0 -80.1 62.9
H15 164.3 243.4 98.2
H16 153.3 -203.8 -114.5
H17 -64.7 -238.5 -231.3
C18 172.3 11.6 -158.7
H19 -238.4 12.1 435.0
O20 -19.9 -117.3 99.1
H21 281.1 10.6 -168.7
O22 -6.1 79.2 -11.3
C23 137.8 66.9 -21.6
S24 -250.8 102.0 218.1
H25 -292.4 -112.1 320.5
C26 -218.1 12.6 64.3

Bonds of each atom but hydrogen, with their lengths:
O1: C5 143.1, C7 143.0
C5: O1 143.1, C7 145.9, H10 108.4, H17 108.2
C6: H12 108.7, H19 108.7, S24 180.1, H25 108.9
C7: O1 143.0, C5 145.9, H16 108.4, C18 150.1
C9: O20 120.6, O22 134.0, C26 150.3
C13: H2 108.9, H3 108.8, H15 108.8, C23 151.1
C18: C7 150.1, H11 109.3, H21 109.3, C23 151.8
O20: C9 120.6
O22: C9 134.0, C23 144.8
C23: H4 108.9, C13 151.1, C18 151.8, O22 144.8
S24: C6 180.1, C26 180.9
C26: H8 108.7, C9 150.3, H14 108.8, S24 180.9

Double bond: C9=O20

SMILES: CSCC(=O)O[C@H](C)C[C@H]1CO1

Atoms in the order of the SMILES: C6, S24, C26, C9, O20, O22, C23, C13, C18, C7, C5, O1